Calculated geometry (isolated molecules, Å, at the energy minimum)

23
C10H9NO2S
C 0.6674 -0.2905 0.6390
C -0.2592 0.0670 -0.3993
C 1.2687 -1.4633 0.2555
N 0.7683 -1.8519 -0.9544
H 2.0164 -2.0436 0.7664
H 1.0437 -2.6772 -1.4523
C -0.9469 -0.9312 -2.5388
H 1.2117 0.6357 4.4643
C -0.1689 -0.9347 -1.3823
H -3.8257 0.8125 -3.6890
C 0.9131 0.4553 1.8671
C -1.9104 1.1581 -1.7447
H -2.5870 1.9827 -1.9205
H -0.8922 -1.7280 -3.2679
O 0.3538 1.4831 2.1714
C -1.8170 0.1338 -2.7096
S -2.7589 0.1953 -4.2062
C 2.1143 0.5614 3.8635
H -1.2356 1.9069 0.1535
O 1.8457 -0.1337 2.6431
H 2.8671 -0.0278 4.3743
H 2.4852 1.5619 3.6567
C -1.1536 1.1281 -0.5896

Structure: COC(=O)c1c[nH]c2cc(S)ccc12

28
C12H11NO4
N -1.2822 1.0197 -1.8907
C 0.2502 -0.2933 1.0549
O -2.2089 0.9527 2.6052
O 3.2255 -1.5548 -2.5116
C -2.5689 1.3145 1.5097
H -5.3192 2.8452 2.1640
H 2.0694 -1.3979 1.2470
C 0.8602 -0.2730 -1.7247
H -3.8489 2.8881 3.1765
C -1.8449 1.0559 0.2710
C 2.9177 -1.5412 -1.3433
H -4.7354 1.3687 2.9815
C 4.8459 -2.7569 -0.8654
C 1.6950 -0.8935 -0.8066
C -2.2131 1.4483 -0.9934
C -0.2834 0.3355 -1.2265
O 3.6587 -2.1198 -0.3855
H 4.5941 -3.5413 -1.5739
H 5.4926 -2.0327 -1.3534
O -3.7029 2.0131 1.2994
H -3.0787 2.0058 -1.3046
H -1.3189 1.1754 -2.8803
C -4.4450 2.2932 2.4895
H 1.1176 -0.2799 -2.7742
C 1.3910 -0.9029 0.5698
H 0.0129 -0.2967 2.1077
C -0.6074 0.3393 0.1454
H 5.3272 -3.1716 0.0125

Structure: COC(=O)c1ccc2c(C(=O)OC)c[nH]c2c1

34
C14H17NO2
C 2.3993 -2.9028 -1.3973
C -1.7718 2.0259 1.0248
C 0.4958 2.5706 -0.0599
C -2.9418 1.5348 0.1657
H -3.8903 1.7756 0.6489
H -2.9228 2.0124 -0.8140
C -1.9017 3.5371 1.2009
C -0.4516 -0.9356 0.1547
H 3.5618 -5.2397 -1.1457
H 2.7911 -5.1172 -2.7335
C 1.5641 -1.7821 -0.9031
H -1.7523 0.2833 2.3379
C -0.4653 1.6844 0.3533
H 2.3757 2.3295 -1.0099
C 2.6083 -5.2063 -1.6659
C -1.8352 1.3669 2.4067
C 2.0708 -0.5012 -1.0621
H -2.9029 0.4572 0.0134
H 0.5112 3.6441 0.0093
C 0.3092 -1.9958 -0.2981
O 1.8265 -4.1030 -1.2010
H 3.0353 -0.3609 -1.5299
O 3.4799 -2.7713 -1.9221
C 0.0336 0.3760 0.0109
H -0.0528 -3.0066 -0.1926
N 1.5521 1.9024 -0.6330
H 2.0216 -6.0915 -1.4491
H -2.7822 1.6051 2.8940
C 1.2961 0.5562 -0.6022
H -1.0225 1.7254 3.0388
H -2.8498 3.7720 1.6854
H -1.0985 3.9335 1.8235
H -1.8803 4.0496 0.2383
H -1.4106 -1.1278 0.6129

Structure: COC(=O)c1ccc2c(C(C)(C)C)c[nH]c2c1

31
C13H15NO2
H 0.1937 2.8873 -3.0342
H -0.4031 -1.0799 -1.5227
C 0.3499 1.1403 0.9574
C 0.0237 -1.0325 1.8544
C -1.3876 1.4583 -3.1341
O 0.2105 -1.5435 4.1767
H -0.5988 -5.0406 3.4732
C 0.2102 1.8091 -1.2356
H -0.4595 -2.5711 0.4326
C -0.0059 -1.9132 3.0468
H -2.1251 2.0898 -2.6410
N 0.6126 2.4843 0.8775
C -0.2026 -0.6839 -0.5375
C 0.3191 0.3059 2.0677
C 0.5259 2.8762 -0.4384
H 2.0781 1.2841 -3.1795
C 0.0926 0.6776 -0.3548
H -1.0936 -3.7311 4.5830
H 0.9487 -0.0668 -3.1698
C 1.0652 0.9824 -3.4418
H 0.5131 0.6577 3.0714
H 0.9488 1.0637 -4.5229
C 0.0319 1.8509 -2.7243
H 0.7010 3.9019 -0.7166
O -0.3033 -3.1883 2.7424
H -1.5995 0.4240 -2.8631
H 0.6249 -4.0920 4.3642
C -0.3433 -4.0652 3.8711
C -0.2344 -1.5234 0.5582
H -1.5146 1.5547 -4.2127
H 0.8213 3.0834 1.6523

Structure: COC(=O)c1ccc2c(C(C)C)c[nH]c2c1

26
C11H10N2O3
C 0.6462 -0.5569 2.8064
H -1.4619 -1.1025 -3.1660
C -1.0187 -0.4700 -0.6049
H -0.0120 -0.9746 5.3163
H -2.1760 -0.5829 -4.6326
C 0.3349 -0.2147 1.3963
C 0.0824 -1.8408 4.6669
H -1.8781 -0.9038 -1.0956
H 1.0883 -2.2423 4.7541
H -0.6554 -2.5933 4.9201
N -1.7464 -0.3423 -3.7561
C 0.8727 1.0377 -0.5428
O -1.0029 1.5672 -4.7209
C 1.1542 0.7180 0.7781
H 1.9701 1.1639 1.3295
C -0.1920 0.4525 -1.2667
C -0.1593 1.0364 -2.5814
H 1.2124 2.5543 -3.4041
C 0.8828 1.9295 -2.5925
H -1.3740 -1.5049 1.2302
N 1.5044 1.9303 -1.3805
C -0.9850 0.7965 -3.7779
H 2.2999 2.4895 -1.1372
O 1.5516 -0.0713 3.4415
C -0.7472 -0.7979 0.7094
O -0.1911 -1.4774 3.3103

Structure: COC(=O)c1ccc2c(C(N)=O)c[nH]c2c1

27
C11H12N2O2
O 0.2011 1.9884 3.4605
C -0.7088 -0.8860 0.5460
O 1.4642 3.0684 1.9556
N -1.4836 -2.0187 0.5520
C 0.9438 1.2476 -0.0305
C -0.3324 -2.1547 -2.9572
C 0.6530 2.0683 2.3426
C -0.1642 -0.7551 -0.7520
H -1.9838 -3.5041 -0.9077
H -0.8647 -0.0594 2.5521
C 0.3841 1.0973 1.2552
H -2.0013 -2.3649 1.3361
H -0.2993 -1.2109 -3.5149
H 1.1088 0.4590 -2.0136
H -2.1972 -2.6932 -3.5815
H 0.6647 -2.5943 -3.0319
C -0.4483 0.0287 1.5584
H 2.3762 4.7729 2.5149
H -1.0066 -3.3947 -4.4348
C 0.6760 0.3333 -1.0304
H 0.8169 4.4772 3.3351
N -1.2841 -3.1220 -3.5020
H 1.5872 2.0922 -0.2221
C -0.6471 -1.8590 -1.5275
C -1.4431 -2.5989 -0.6958
H 2.2485 3.5546 3.8147
C 1.7401 4.0279 2.9788

Structure: COC(=O)c1ccc2c(CN)c[nH]c2c1